Computed bond strengths (isolated molecules, 298.15 K, ±0.02 eV)

NCCC=C=CCF

bond,radicals formed,bond dissociation enthalpy (eV)
C-N,amino radical ([NH2]) + [CH2]CC=C=CCF,3.742
C-C,[CH2]N + [CH2]C=C=CCF,3.047
C-C,[CH2]CN + [CH]=C=CCF,3.494
C-C,[CH]=C=CCCN + [CH2]F,3.488
C-F,[CH2]C=C=CCCN + fluorine atom ([F]),4.301
N-H,[NH]CCC=C=CCF + hydrogen atom ([H]),4.366
C-H,N[CH]CC=C=CCF + hydrogen atom ([H]),3.956
C-H,NC[CH]C=C=CCF + hydrogen atom ([H]),3.806
C-H,NCC[C]=C=CCF + hydrogen atom ([H]),3.819
C-H,NCCC=C=[C]CF + hydrogen atom ([H]),3.935
C-H,NCCC=C=C[CH]F + hydrogen atom ([H]),3.767

NCCC(O)F

bond,radicals formed,bond dissociation enthalpy (eV)
C-N,amino radical ([NH2]) + [CH2]CC(O)F,3.871
C-C,[CH2]N + [CH2]C(O)F,3.820
C-C,[CH2]CN + O[CH]F,4.180
C-O,NCC[CH]F + hydroxyl radical ([OH]),4.693
C-F,NCC[CH]O + fluorine atom ([F]),5.114
N-H,[NH]CCC(O)F + hydrogen atom ([H]),4.367
C-H,N[CH]CC(O)F + hydrogen atom ([H]),4.088
C-H,NC[CH]C(O)F + hydrogen atom ([H]),4.424
C-H,NCC[C](O)F + hydrogen atom ([H]),4.246
O-H,NCCC([O])F + hydrogen atom ([H]),4.650

COc1cccnn1

bond,radicals formed,bond dissociation enthalpy (eV)
C-O,methyl radical ([CH3]) + [O]c1cccnn1,3.334
C-O,methoxy radical (C[O]) + [c]1cccnn1,4.565
C-H,[CH2]Oc1cccnn1 + hydrogen atom ([H]),4.297
C-H,COc1[c]ccnn1 + hydrogen atom ([H]),4.887
C-H,COc1c[c]cnn1 + hydrogen atom ([H]),4.842
C-H,COc1cc[c]nn1 + hydrogen atom ([H]),4.745

CC(=O)Nc1ccno1

bond,radicals formed,bond dissociation enthalpy (eV)
C-C,methyl radical ([CH3]) + O=[C]Nc1ccno1,3.917
C-N,acetyl radical (C[C]=O) + [NH]c1ccno1,3.410
C-N,CC([NH])=O + [c]1ccno1,5.103
C-H,[CH2]C(=O)Nc1ccno1 + hydrogen atom ([H]),4.248
N-H,CC(=O)[N]c1ccno1 + hydrogen atom ([H]),4.089
C-H,CC(=O)Nc1[c]cno1 + hydrogen atom ([H]),5.328
C-H,CC(=O)Nc1c[c]no1 + hydrogen atom ([H]),5.049

COCc1ccc(F)s1

bond,radicals formed,bond dissociation enthalpy (eV)
C-O,methyl radical ([CH3]) + [O]Cc1ccc(F)s1,3.693
C-O,methoxy radical (C[O]) + [CH2]c1ccc(F)s1,3.043
C-C,[CH2]OC + Fc1cc[c]s1,4.538
C-F,COCc1cc[c]s1 + fluorine atom ([F]),5.379
C-H,[CH2]OCc1ccc(F)s1 + hydrogen atom ([H]),4.199
C-H,CO[CH]c1ccc(F)s1 + hydrogen atom ([H]),3.614
C-H,COCc1[c]cc(F)s1 + hydrogen atom ([H]),5.002
C-H,COCc1c[c]c(F)s1 + hydrogen atom ([H]),5.105

CCCC(F)F

bond,radicals formed,bond dissociation enthalpy (eV)
C-C,methyl radical ([CH3]) + [CH2]CC(F)F,3.891
C-C,ethyl radical ([CH2]C) + [CH2]C(F)F,3.968
C-C,[CH2]CC + F[CH]F,4.163
C-F,CCC[CH]F + fluorine atom ([F]),5.276
C-H,[CH2]CCC(F)F + hydrogen atom ([H]),4.402
C-H,C[CH]CC(F)F + hydrogen atom ([H]),4.298
C-H,CC[CH]C(F)F + hydrogen atom ([H]),4.392
C-H,CCC[C](F)F + hydrogen atom ([H]),4.387

CC(C)C(C)Cl

bond,radicals formed,bond dissociation enthalpy (eV)
C-C,methyl radical ([CH3]) + C[CH]C(C)Cl,3.758
C-C,isopropyl radical (C[CH]C) + C[CH]Cl,3.734
C-C,CC(C)[CH]Cl + methyl radical ([CH3]),3.829
C-Cl,C[CH]C(C)C + chlorine atom ([Cl]),3.706
C-H,[CH2]C(C)C(C)Cl + hydrogen atom ([H]),4.417
C-H,C[C](C)C(C)Cl + hydrogen atom ([H]),4.116
C-H,C[C](Cl)C(C)C + hydrogen atom ([H]),4.165
C-H,[CH2]C(Cl)C(C)C + hydrogen atom ([H]),4.408

CC(=O)OC[N+](=O)[O-]

bond,radicals formed,bond dissociation enthalpy (eV)
C-C,methyl radical ([CH3]) + O=[C]OC[N+](=O)[O-],4.266
C-O,acetyl radical (C[C]=O) + [O]C[N+](=O)[O-],4.304
C-O,CC([O])=O + [CH2][N+](=O)[O-],3.789
C-H,[CH2]C(=O)OC[N+](=O)[O-] + hydrogen atom ([H]),4.286
C-H,CC(=O)O[CH][N+](=O)[O-] + hydrogen atom ([H]),4.321
C-N,[CH2]OC(C)=O + O=[N+][O-],2.560